## Bonds broken and formed (computed, gas phase, 298.15 K, bond dissociation enthalpies in kJ/mol, ±2 kJ/mol)

CC(=O)SCC1CCC1 + hydrogen fluoride, F -> fluoromethane, CF + O=CSCC1CCC1; broken C-C in CC(=O)SCC1CCC1 348, F-H in hydrogen fluoride, F 570; formed C-F in fluoromethane, CF 461, C-H in O=CSCC1CCC1 368; ΔH 918 - 829 = 89 kJ/mol